Calculated isomers (isolated molecules, 298.15 K):

**C4H5F2N (±0.17 kcal/mol)**

{"isomer": "C=C/C=N/C(F)F", "enthalpy_above_the_lowest_of_these_kcal_per_mol": 0.0}
{"isomer": "C=C/C=N\\C(F)F", "enthalpy_above_the_lowest_of_these_kcal_per_mol": 3.8}

**C12H17NO2S (±0.3 kcal/mol)**

{"isomer": "Cc1ccc(CN(C)/C=C/S(C)(=O)=O)cc1", "enthalpy_above_the_lowest_of_these_kcal_per_mol": 0.0}
{"isomer": "Cc1ccc(CN(C)/C=C\\S(C)(=O)=O)cc1", "enthalpy_above_the_lowest_of_these_kcal_per_mol": 6.6}

**C12H14O2S2 (±0.3 kcal/mol)**

{"isomer": "C=C[C@@H](S/C=C/Oc1ccccc1)[S@](C)=O", "enthalpy_above_the_lowest_of_these_kcal_per_mol": 0.0}
{"isomer": "C=C[C@@H](S/C=C/Oc1ccccc1)[S@@](C)=O", "enthalpy_above_the_lowest_of_these_kcal_per_mol": 0.3}
{"isomer": "C=C[C@@H](S/C=C\\Oc1ccccc1)[S@@](C)=O", "enthalpy_above_the_lowest_of_these_kcal_per_mol": 1.1}
{"isomer": "C=C[C@@H](S/C=C\\Oc1ccccc1)[S@](C)=O", "enthalpy_above_the_lowest_of_these_kcal_per_mol": 1.8}

**C13H14O (±0.6 kcal/mol)**

{"isomer": "Cc1ccc([C@@H]2CC=CC(=O)C2)cc1", "enthalpy_above_the_lowest_of_these_kcal_per_mol": 0.0}
{"isomer": "O=C/C=C/c1cccc(C2CCC2)c1", "enthalpy_above_the_lowest_of_these_kcal_per_mol": 27.5}
{"isomer": "O=C[C@@H](/C=C/C1CC1)c1ccccc1", "enthalpy_above_the_lowest_of_these_kcal_per_mol": 37.6}
{"isomer": "CC#CC[C@@H](CC=O)c1ccccc1", "enthalpy_above_the_lowest_of_these_kcal_per_mol": 37.9}
{"isomer": "C=C/C=C/OCC(=C)c1ccccc1", "enthalpy_above_the_lowest_of_these_kcal_per_mol": 42.5}
{"isomer": "C=CCC=C=Cc1ccc(OC)cc1", "enthalpy_above_the_lowest_of_these_kcal_per_mol": 56.8}

**C8H10F3N (±0.5 kcal/mol)**

{"isomer": "N#C[C@@H](CC(F)(F)F)C1CCC1", "enthalpy_above_the_lowest_of_these_kcal_per_mol": 0.0}
{"isomer": "C#C[C@@H]1CCC[C@@H](C(F)(F)F)N1", "enthalpy_above_the_lowest_of_these_kcal_per_mol": 18.1}
{"isomer": "C=CC(C=C)N/C=C/C(F)(F)F", "enthalpy_above_the_lowest_of_these_kcal_per_mol": 22.6}
{"isomer": "C#CN1CCC(C(F)(F)F)CC1", "enthalpy_above_the_lowest_of_these_kcal_per_mol": 23.2}

**C13H14FN (±0.7 kcal/mol)**

{"isomer": "N#Cc1ccc([C@@H]2CC[C@H](CF)C2)cc1", "enthalpy_above_the_lowest_of_these_kcal_per_mol": 0.0}
{"isomer": "Nc1ccc([C@H]2C=C[C@H](CF)C=C2)cc1", "enthalpy_above_the_lowest_of_these_kcal_per_mol": 14.7}

**C8H8ClP (±0.2 kcal/mol)**

{"isomer": "P/C=C/c1ccc(Cl)cc1", "enthalpy_above_the_lowest_of_these_kcal_per_mol": 0.0}
{"isomer": "P/C=C\\c1ccc(Cl)cc1", "enthalpy_above_the_lowest_of_these_kcal_per_mol": 1.2}

**C7H13NO2 (±0.2 kcal/mol)**

{"isomer": "CC(=O)N[C@@H]1CO[C@H](C)C1", "enthalpy_above_the_lowest_of_these_kcal_per_mol": 0.0}
{"isomer": "CC(=O)N[C@@H]1CO[C@@H](C)C1", "enthalpy_above_the_lowest_of_these_kcal_per_mol": 0.2}